## Bonds broken and formed (computed, isolated molecules, 298.15 K, bond dissociation enthalpies in kJ/mol, machine-learned potential, ±2 kJ/mol)

CCCOCO + CCl -> CCCOC + OCCl: ΔH 25.3 kJ/mol
  broken: O-C in CCCOCO 373.3, C-Cl in CCl 349.7
  formed: O-C in CCCOC 349.6, C-Cl in OCCl 348.1

COOC(=O)CC(C)=O + C -> CC + CC(=O)CC(=O)OO: ΔH -26.9 kJ/mol
  broken: C-O in COOC(=O)CC(C)=O 312.7, C-H in C 438.0
  formed: C-C in CC 376.5, O-H in CC(=O)CC(=O)OO 401.1